**Calculated binding of pairs of molecules (gas phase, best geometry found, against the relaxed molecules far apart, machine-learned potential, ±0.4 kJ/mol)**

pair: binding energy (kJ/mol)
C=CC1C=C1 with CF: 12
CC(O)(O)Br with C1CCOC1: 54
NC(=O)CO[SiH3] with O=c1cc[nH]c(=O)[nH]1: 55